## Conformers (calculated, isolated molecules, atoms numbered as in the SMILES, hydrogens last, ±0.4 kJ/mol)

### NC(=O)c1cscc1C(N)=O

conformer: shape | relative energy (kJ/mol)
- 1: H12-N1-C2-O3 3°; N1-C2-C4-C5 167°; C7-C8-C9-N10 35°; C8-C9-N10-H16 177°; hydrogen bond N1-H···O11 1.82 Å | 0.00
- 2: H12-N1-C2-O3 -168°; N1-C2-C4-C5 -153°; C7-C8-C9-N10 -154°; C8-C9-N10-H16 170° | 20.40
- 3: H12-N1-C2-O3 158°; N1-C2-C4-C5 -47°; C7-C8-C9-N10 -47°; C8-C9-N10-H16 -26° | 20.76

17
NC(=O)c1cscc1C(N)=O conformer 1, 0.00 kJ/mol
N 2.1389 0.9563 -0.6763
C 1.9534 -0.3700 -0.5485
O 2.8650 -1.1809 -0.6055
C 0.5462 -0.8560 -0.3343
C 0.3379 -2.2014 -0.4803
S -1.2746 -2.6570 -0.1962
C -1.7212 -1.0538 0.1604
C -0.6661 -0.1813 0.0502
C -0.8775 1.2741 0.2877
N -1.7905 1.5677 1.2489
O -0.3297 2.1560 -0.3575
H 3.0746 1.2619 -0.8714
H 1.3558 1.5934 -0.7326
H 1.0973 -2.9209 -0.7353
H -2.7449 -0.8091 0.3896
H -1.9195 2.5394 1.4678
H -2.0452 0.8818 1.9334

17
NC(=O)c1cscc1C(N)=O conformer 2, 20.40 kJ/mol
N 1.5491 1.2131 -0.9553
C 0.6781 1.6546 -0.0076
O 0.8304 2.7240 0.5530
C -0.4967 0.7827 0.3048
C -1.6117 1.4215 0.7825
S -2.9275 0.3665 0.9922
C -2.0218 -0.9652 0.4504
C -0.7361 -0.6261 0.1160
C 0.1603 -1.7600 -0.2710
N 1.4974 -1.5959 -0.0835
O -0.3004 -2.7953 -0.7157
H 1.3336 0.4285 -1.5409
H 2.2379 1.8738 -1.2687
H -1.6880 2.4750 0.9919
H -2.4356 -1.9585 0.4117
H 2.0652 -2.4168 -0.1957
H 1.8657 -0.8219 0.4360

17
NC(=O)c1cscc1C(N)=O conformer 3, 20.76 kJ/mol
N -0.7246 2.7497 0.2728
C -0.4153 1.6306 -0.4462
O -0.7433 1.4671 -1.6025
C 0.4456 0.6426 0.2662
C 1.5800 0.9632 0.9578
S 2.4249 -0.4304 1.4765
C 1.2618 -1.4678 0.7718
C 0.2591 -0.7679 0.1612
C -0.9772 -1.3823 -0.4030
N -0.7703 -2.4864 -1.1796
O -2.0791 -0.9606 -0.1207
H -0.7200 2.6899 1.2745
H -1.4000 3.3647 -0.1473
H 1.9824 1.9467 1.1351
H 1.3391 -2.5362 0.8861
H 0.1164 -2.5872 -1.6388
H -1.5794 -2.8357 -1.6636

### CCC=C=CCCC(=O)O

- 1: C1-C2-C3-C4 -7°; C4-C5-C6-C7 -3°; C5-C6-C7-C8 72°; C6-C7-C8-O9 28°; C7-C8-O10-H22 -177° | 0.00
- 2: C1-C2-C3-C4 2°; C4-C5-C6-C7 110°; C5-C6-C7-C8 66°; C6-C7-C8-O9 11°; C7-C8-O10-H22 -179° | 3.76
- 3: C1-C2-C3-C4 -118°; C4-C5-C6-C7 -110°; C5-C6-C7-C8 -66°; C6-C7-C8-O9 -10°; C7-C8-O10-H22 179° | 5.67
- 4: C1-C2-C3-C4 -118°; C4-C5-C6-C7 -115°; C5-C6-C7-C8 -176°; C6-C7-C8-O9 6°; C7-C8-O10-H22 -179° | 7.41
- 5: C1-C2-C3-C4 -118°; C4-C5-C6-C7 116°; C5-C6-C7-C8 177°; C6-C7-C8-O9 -4°; C7-C8-O10-H22 180° | 7.43

### CC[C@](N)(O)CC(F)(F)F

- 1: C1-C2-C3-N4 -60°; C2-C3-N4-H16 -58°; C2-C3-O5-H18 -64°; C2-C3-C6-C7 55°; C3-C6-C7-F8 -73° | 0.00
- 2: C1-C2-C3-N4 59°; C2-C3-N4-H16 -65°; C2-C3-O5-H18 -176°; C2-C3-C6-C7 -179°; C3-C6-C7-F8 -52° | 0.32
- 3: C1-C2-C3-N4 60°; C2-C3-N4-H16 73°; C2-C3-O5-H18 160°; C2-C3-C6-C7 -55°; C3-C6-C7-F8 -50° | 2.66
- 4: C1-C2-C3-N4 177°; C2-C3-N4-H16 76°; C2-C3-O5-H18 167°; C2-C3-C6-C7 -170°; C3-C6-C7-F8 -166° | 4.27
- 5: C1-C2-C3-N4 58°; C2-C3-N4-H16 -47°; C2-C3-O5-H18 170°; C2-C3-C6-C7 -173°; C3-C6-C7-F8 -46° | 4.27

### CO[C@H]1[C@H](CN)CC[C@](O)(C(N)=O)[C@H]1CO

- 1: C1-O2-C3-C4 83°; C3-C4-C5-N6 171°; C4-C5-N6-H24 72°; C8-C9-O10-H30 86°; C8-C9-C11-N12 112°; O2 on C3 axial; C5 on C4 axial; O10 on C9 axial; C11 on C9 equatorial; C15 on C14 equatorial; hydrogen bond O10-H···O2 1.88 Å | 0.00
- 2: C1-O2-C3-C4 90°; C3-C4-C5-N6 65°; C4-C5-N6-H24 -169°; C8-C9-O10-H30 88°; C8-C9-C11-N12 118°; O2 on C3 axial; C5 on C4 axial; O10 on C9 axial; C11 on C9 equatorial; C15 on C14 equatorial; hydrogen bond O10-H···O2 1.87 Å | 0.59
- 3: C1-O2-C3-C4 83°; C3-C4-C5-N6 172°; C4-C5-N6-H24 74°; C8-C9-O10-H30 87°; C8-C9-C11-N12 117°; O2 on C3 axial; C5 on C4 axial; O10 on C9 axial; C11 on C9 equatorial; C15 on C14 equatorial; hydrogen bond O10-H···O2 1.87 Å | 0.96
- 4: C1-O2-C3-C4 116°; C3-C4-C5-N6 -60°; C4-C5-N6-H24 174°; C8-C9-O10-H30 161°; C8-C9-C11-N12 108°; hydrogen bond O10-H···O16 1.85 Å; hydrogen bond O16-H···O2 1.89 Å | 10.77
- 5: C1-O2-C3-C4 89°; C3-C4-C5-N6 -62°; C4-C5-N6-H24 168°; C8-C9-O10-H30 90°; C8-C9-C11-N12 122°; O2 on C3 axial; C5 on C4 axial; O10 on C9 axial; C11 on C9 equatorial; C15 on C14 equatorial; hydrogen bond O10-H···O2 1.85 Å | 11.95

### CO[C@H]1[C@H](CN)CC[C@@](O)(C(N)=O)[C@@H]1CO

- 1: C1-O2-C3-C4 -62°; C3-C4-C5-N6 -62°; C4-C5-N6-H24 163°; C8-C9-O10-H30 -149°; C8-C9-C11-N12 -109°; O2 on C3 equatorial; C5 on C4 equatorial; O10 on C9 axial; C11 on C9 equatorial; C15 on C14 equatorial; hydrogen bond O10-H···O16 1.91 Å | 0.00
- 2: C1-O2-C3-C4 120°; C3-C4-C5-N6 174°; C4-C5-N6-H24 -59°; C8-C9-O10-H30 -154°; C8-C9-C11-N12 -108°; O2 on C3 equatorial; C5 on C4 equatorial; O10 on C9 axial; C11 on C9 equatorial; C15 on C14 equatorial; hydrogen bond O10-H···O16 1.86 Å | 0.74
- 3: C1-O2-C3-C4 121°; C3-C4-C5-N6 173°; C4-C5-N6-H24 175°; C8-C9-O10-H30 -154°; C8-C9-C11-N12 -107°; O2 on C3 equatorial; C5 on C4 equatorial; O10 on C9 axial; C11 on C9 equatorial; C15 on C14 equatorial; hydrogen bond O10-H···O16 1.86 Å | 1.20
- 4: C1-O2-C3-C4 114°; C3-C4-C5-N6 176°; C4-C5-N6-H24 -168°; C8-C9-O10-H30 -156°; C8-C9-C11-N12 -107°; O2 on C3 equatorial; C5 on C4 equatorial; O10 on C9 axial; C11 on C9 equatorial; C15 on C14 equatorial; hydrogen bond O10-H···O16 1.86 Å | 5.83
- 5: C1-O2-C3-C4 114°; C3-C4-C5-N6 176°; C4-C5-N6-H24 -59°; C8-C9-O10-H30 178°; C8-C9-C11-N12 -84°; O2 on C3 equatorial; C5 on C4 equatorial; O10 on C9 axial; C11 on C9 equatorial; C15 on C14 equatorial; hydrogen bond O10-H···O16 2.27 Å; hydrogen bond O16-H···O13 2.25 Å | 11.95

### Cc1c([Si](C)(C)CCCC(F)(F)F)cc2c(c1NO)CCN2

- 1: C2-C3-Si4-C5 -64°; C3-Si4-C7-C8 -179°; Si4-C7-C8-C9 179°; C7-C8-C9-C10 -180°; C8-C9-C10-F11 180° | 0.00
- 2: C2-C3-Si4-C5 179°; C3-Si4-C7-C8 -62°; Si4-C7-C8-C9 72°; C7-C8-C9-C10 77°; C8-C9-C10-F11 57° | 0.75
- 3: C2-C3-Si4-C5 -52°; C3-Si4-C7-C8 -180°; Si4-C7-C8-C9 -179°; C7-C8-C9-C10 180°; C8-C9-C10-F11 60° | 0.92
- 4: C2-C3-Si4-C5 177°; C3-Si4-C7-C8 -61°; Si4-C7-C8-C9 73°; C7-C8-C9-C10 76°; C8-C9-C10-F11 -65° | 0.98
- 5: C2-C3-Si4-C5 -173°; C3-Si4-C7-C8 -174°; Si4-C7-C8-C9 -172°; C7-C8-C9-C10 -69°; C8-C9-C10-F11 -52° | 4.83